A distorted molecule, calculated positions (bohr) and forces (hartree/bohr, ±0.00018). Atoms in the order of the SMILES, hydrogens last

N#Cc1cc(F)n[nH]1:

Energy above the relaxed shape: 0.0258 hartree

10
positions, forces
N 0.887 -5.803 0.321 0.0106 -0.0505 0.0041
C 0.553 -3.682 0.272 -0.0074 -0.0150 -0.0067
C 0.019 -1.186 0.094 0.0705 0.0272 0.0621
C -1.122 0.215 -1.560 -0.0717 0.0802 -0.0487
C -0.843 2.836 -0.636 0.0183 -0.0344 0.0006
F -1.854 4.912 -1.695 0.0133 -0.0221 0.0161
N 0.726 2.875 1.350 -0.0142 0.0030 -0.0258
N 1.377 0.422 1.706 -0.0101 0.0140 0.0139
H -2.418 -0.366 -3.059 0.0105 0.0019 0.0067
H 2.553 0.089 3.240 -0.0199 -0.0044 -0.0223

Bond to hydrogen, length, relaxed length, force on H away from its neighbour:
C4–H9 2.065 2.027 -0.0120
N8–H10 1.961 1.897 -0.0286